# Bonds broken and formed, calculated (gas phase, 298.15 K, bond dissociation enthalpies in kcal/mol, ±0.5 kcal/mol)

CSC1CC(=O)N(SC)C1 + CCl -> CSC + CSC1CC(=O)N(Cl)C1; broken S-N in CSC1CC(=O)N(SC)C1 71.9, C-Cl in CCl 83.6; formed S-C in CSC 72.8, N-Cl in CSC1CC(=O)N(Cl)C1 63.1; ΔH 155.5 - 135.9 = 19.6 kcal/mol